Electron affinities of radicals (computed, gas phase, 298.15 K, ±0.02 eV):

radical	anion	electron affinity (eV)
[O]CC(Cl)Br	[O-]CC(Cl)Br	2.654
[CH2]S(=O)(=O)c1cccnc1Cl	[CH2-]S(=O)(=O)c1cccnc1Cl	2.702
C=CC(OC=C[CH]C(=O)O)c1cccs1	C=CC(OC=C[CH-]C(=O)O)c1cccs1	1.686
C=CC(OC=CCC([O])=O)c1cccs1	C=CC(OC=CCC(=O)[O-])c1cccs1	3.495
COC([O])(CF)CCC#N	COC([O-])(CF)CCC#N	3.344
COC(O)(CF)C[CH]C#N	COC(O)(CF)C[CH-]C#N	2.100
[CH2]S(=O)(=O)N1CCCCC1=O	[CH2-]S(=O)(=O)N1CCCCC1=O	2.456
CS(=O)(=O)N1CCC[CH]C1=O	CS(=O)(=O)N1CCC[CH-]C1=O	2.136
Cc1cccc(C([NH])=O)c1C(F)(F)F	Cc1cccc(C([NH-])=O)c1C(F)(F)F	3.211
NCCOC(=O)[CH]C(=O)O	NCCOC(=O)[CH-]C(=O)O	3.131
NCCOC(=O)CC([O])=O	NCCOC(=O)CC(=O)[O-]	4.038
C=CC[CH]C(=O)OC=C	C=CC[CH-]C(=O)OC=C	2.107
C=Cc1nc2ccc([O])cc2[nH]1	C=Cc1nc2ccc([O-])cc2[nH]1	2.304
C=CC1=Nc2ccc(O)cc2[N]1	C=Cc1nc2ccc(O)cc2[n-]1	2.915